## Computed bond strengths (gas phase, 298.15 K, some bonds left out, from a machine-learned potential, ±0.5 kcal/mol)

### O=C(NCF)OCBr

bond,radicals formed,bond dissociation enthalpy (kcal/mol)
N-H,O=C([N]CF)OCBr + [H],111.6
C-F,[CH2]NC(=O)OCBr + [F],110.1
C-N,[NH]C(=O)OCBr + [CH2]F,103.2
C-N,O=[C]OCBr + [NH]CF,102.7
C-H,O=C(N[CH]F)OCBr + [H],101.4
C-H,O=C(NCF)O[CH]Br + [H],99.9
C-O,O=[C]NCF + [O]CBr,97.4
C-O,[O]C(=O)NCF + [CH2]Br,88.1
C-Br,[CH2]OC(=O)NCF + [Br],68.4

### C=C(C)CN=CB(O)O

bond,radicals formed,bond dissociation enthalpy (kcal/mol)
B-O,C=C(C)CN=C[B]O + [OH],152.5
O-H,C=C(C)CN=CB([O])O + [H],116.2
C-H,[CH]=C(C)CN=CB(O)O + [H],112.2
C-B,[CH]=NCC(=C)C + O[B]O,103.7
C-C,C=[C]CN=CB(O)O + [CH3],101.3
C-H,C=C(C)CN=[C]B(O)O + [H],93.8
C-H,[CH2]C(=C)CN=CB(O)O + [H],89.2
C-C,C=[C]C + [CH2]N=CB(O)O,83.8
C-H,C=C(C)[CH]N=CB(O)O + [H],74.6
C-N,[CH2]C(=C)C + [N]=CB(O)O,59.8

### CCC(=O)N(C)COC

bond,radicals formed,bond dissociation enthalpy (kcal/mol)
C-H,[CH2]CC(=O)N(C)COC + [H],101.7
C-H,[CH2]OCN(C)C(=O)CC + [H],96.4
C-H,CCC(=O)N(C)[CH]OC + [H],96.3
C-H,C[CH]C(=O)N(C)COC + [H],94.0
C-H,[CH2]N(COC)C(=O)CC + [H],93.1
C-N,CC[C]=O + C[N]COC,91.5
C-N,CCC(=O)[N]C + [CH2]OC,90.1
C-N,CCC(=O)[N]COC + [CH3],90.0
C-C,[CH3] + [CH2]C(=O)N(C)COC,86.7
C-C,[CH2]C + COCN(C)[C]=O,84.8
C-O,CCC(=O)N(C)C[O] + [CH3],84.2
C-O,[CH2]N(C)C(=O)CC + C[O],81.1

### CC(C#N)CC#N

bond,radicals formed,bond dissociation enthalpy (kcal/mol)
C-C,[CH2]C(C)C#N + [C]#N,120.1
C-C,C[CH]CC#N + [C]#N,118.0
C-H,[CH2]C(C#N)CC#N + [H],103.5
C-H,CC(C#N)[CH]C#N + [H],94.9
C-H,C[C](C#N)CC#N + [H],91.5
C-C,[CH3] + N#C[CH]CC#N,84.5
C-C,C[CH]C#N + [CH2]C#N,72.8

### C1CNC2CCC2C1

bond,radicals formed,bond dissociation enthalpy (kcal/mol)
C-H,[CH]1CC2NCCCC12 + [H],101.4
C-H,[CH]1CC2CCCNC12 + [H],101.0
C-H,[CH]1CNC2CCC2C1 + [H],99.8
C-H,C1CNC2CC[C]2C1 + [H],99.1
C-H,[CH]1CCNC2CCC12 + [H],96.7
C-H,C1CN[C]2CCC2C1 + [H],94.6
N-H,C1C[N]C2CCC2C1 + [H],94.1
C-H,[CH]1CCC2CCC2N1 + [H],91.8

### C#CCC(=O)Br

bond,radicals formed,bond dissociation enthalpy (kcal/mol)
C-H,[C]#CCC(=O)Br + [H],134.1
C-C,[C]#C + [CH2]C(=O)Br,117.6
C-H,C#C[CH]C(=O)Br + [H],85.1
C-Br,C#CC[C]=O + [Br],68.8

### CCC(=O)S

bond,radicals formed,bond dissociation enthalpy (kcal/mol)
C-H,[CH2]CC(=O)S + [H],102.0
C-H,C[CH]C(=O)S + [H],92.1
S-H,CCC(=O)[S] + [H],88.7
C-C,[CH3] + [CH2]C(=O)S,85.6
C-C,[CH2]C + O=[C]S,81.3
C-S,CC[C]=O + [SH],74.4

### ClCc1cccnc1

bond,radicals formed,bond dissociation enthalpy (kcal/mol)
C-H,ClCc1c[c]cnc1 + [H],113.3
C-H,ClCc1[c]ccnc1 + [H],112.5
C-H,ClCc1cc[c]nc1 + [H],107.6
C-H,ClCc1[c]nccc1 + [H],107.3
C-C,[CH2]Cl + [c]1cccnc1,100.8
C-H,Cl[CH]c1cccnc1 + [H],86.3
C-Cl,[Cl] + [CH2]c1cccnc1,71.3